## Bond strengths (calculated, isolated molecules, 298.15 K, ±0.5 kcal/mol)

### CC(=O)ON(C(=O)O)C1CO1

bond,radicals formed,bond dissociation enthalpy (kcal/mol)
N-O,CC([O])=O + O=C(O)[N]C1CO1,53.2
C-O,C[C]=O (acetyl radical) + [O]N(C(=O)O)C1CO1,64.9
C-N,CC(=O)O[N]C1CO1 + O=[C]O,78.9
C-N,CC(=O)O[N]C(=O)O + [CH]1CO1,86.4
C-C,[CH3] (methyl radical) + O=[C]ON(C(=O)O)C1CO1,94.9
C-H,[CH2]C(=O)ON(C(=O)O)C1CO1 + [H] (hydrogen atom),98.6
C-H,CC(=O)ON(C(=O)O)C1[CH]O1 + [H] (hydrogen atom),102.3
C-H,CC(=O)ON([C]1CO1)C(=O)O + [H] (hydrogen atom),102.8
C-O,CC(=O)ON([C]=O)C1CO1 + [OH] (hydroxyl radical),106.9
O-H,CC(=O)ON(C([O])=O)C1CO1 + [H] (hydrogen atom),110.0

### CSC1CCCC(SC)C1

bond,radicals formed,bond dissociation enthalpy (kcal/mol)
C-S,[CH3] (methyl radical) + CSC1CCCC([S])C1,70.6
C-S,C[S] + CSC1C[CH]CCC1,72.5
C-H,CS[C]1CCCC(SC)C1 + [H] (hydrogen atom),92.3
C-H,[CH2]SC1CCCC(SC)C1 + [H] (hydrogen atom),93.3
C-H,CSC1[CH]CCC(SC)C1 + [H] (hydrogen atom),98.1
C-H,CSC1C[CH]CC(SC)C1 + [H] (hydrogen atom),98.9
C-H,CSC1[CH]C(SC)CCC1 + [H] (hydrogen atom),99.5